Conformers, computed (isolated molecules, atoms numbered as in the SMILES, hydrogens last, ±0.4 kJ/mol):

O=S(=O)([C@H]1CNC[C@H]2NCNC[C@H]21)[C@H]1SC[C@@H]2CCC[C@H]21:

conformer: shape, relative energy (kJ/mol)
1: O1-S2-C4-C5 -61°; O1-S2-C14-S15 52°; S2 on C4 equatorial; N9 on C8 equatorial; C12 on C13 axial; C7 on C8 axial; C4 on C13 equatorial, 0.00
2: O1-S2-C4-C5 58°; O1-S2-C14-S15 174°; S2 on C4 equatorial; N9 on C8 equatorial; C12 on C13 axial; C7 on C8 axial; C4 on C13 equatorial, 0.29
3: O1-S2-C4-C5 -178°; O1-S2-C14-S15 31°; S2 on C4 equatorial; N9 on C8 equatorial; C12 on C13 axial; C7 on C8 axial; C4 on C13 equatorial, 9.90
4: O1-S2-C4-C5 -117°; O1-S2-C14-S15 -173°; S2 on C4 equatorial; N9 on C8 equatorial; C12 on C13 axial; C7 on C8 axial; C4 on C13 equatorial, 10.35
5: O1-S2-C4-C5 -54°; O1-S2-C14-S15 164°, 12.16

O=S(=O)([C@H]1CNC[C@H]2NCNC[C@H]21)[C@@H]1SC[C@@H]2CCC[C@@H]21:

1: O1-S2-C4-C5 -61°; O1-S2-C14-S15 -167°, 0.00
2: O1-S2-C4-C5 -30°; O1-S2-C14-S15 62°, 6.61
3: O1-S2-C4-C5 69°; O1-S2-C14-S15 58°, 12.60
4: O1-S2-C4-C5 -172°; O1-S2-C14-S15 61°, 13.34
5: O1-S2-C4-C5 -44°; O1-S2-C14-S15 -51°, 14.51

Fc1ccc(CCCc2cc[nH]c2)c(/N=C\[C@H]2CCCOC2)c1:

1: C4-C5-C6-C7 -110°; C5-C6-C7-C8 -173°; C6-C7-C8-C9 65°; C7-C8-C9-C10 60°; C5-C14-N15-C16 81°; C16 on C17 equatorial, 0.00
2: C4-C5-C6-C7 108°; C5-C6-C7-C8 -54°; C6-C7-C8-C9 -61°; C7-C8-C9-C10 -55°; C5-C14-N15-C16 115°; C16 on C17 equatorial, 8.73
3: C4-C5-C6-C7 -92°; C5-C6-C7-C8 -177°; C6-C7-C8-C9 -61°; C7-C8-C9-C10 -64°; C5-C14-N15-C16 -110°; C16 on C17 equatorial, 11.27
4: C4-C5-C6-C7 -112°; C5-C6-C7-C8 76°; C6-C7-C8-C9 -63°; C7-C8-C9-C10 -50°; C5-C14-N15-C16 90°; C16 on C17 equatorial, 14.20
5: C4-C5-C6-C7 20°; C5-C6-C7-C8 67°; C6-C7-C8-C9 179°; C7-C8-C9-C10 -66°; C5-C14-N15-C16 -99°; C16 on C17 equatorial, 19.24

NS(=O)(=O)[C@]12CNCC[C@H]1COCO2:

1: H15-N1-S2-O3 -119°; N1-S2-C5-C6 -55°; S2 on C5 equatorial; O14 on C5 axial; C11 on C10 equatorial; S2 on C5 axial; C6 on C5 equatorial; C9 on C10 axial, 0.00
2: H15-N1-S2-O3 -1°; N1-S2-C5-C6 67°; S2 on C5 equatorial; O14 on C5 axial; C11 on C10 equatorial; S2 on C5 axial; C6 on C5 equatorial; C9 on C10 axial, 6.95
3: H15-N1-S2-O3 171°; N1-S2-C5-C6 -156°; S2 on C5 axial; O14 on C5 equatorial; C11 on C10 axial; S2 on C5 equatorial; C6 on C5 axial; C9 on C10 equatorial, 9.32
4: H15-N1-S2-O3 60°; N1-S2-C5-C6 -139°; hydrogen bond N1-H···O12 2.13 Å, 13.43
5: H15-N1-S2-O3 -132°; N1-S2-C5-C6 -167°; S2 on C5 equatorial; O14 on C5 axial; C11 on C10 equatorial; S2 on C5 axial; C6 on C5 equatorial; C9 on C10 axial, 13.54

NS(=O)(=O)[C@]12CNCC[C@@H]1COCO2:

1: H15-N1-S2-O3 -170°; N1-S2-C5-C6 -71°; S2 on C5 axial; O14 on C5 equatorial; C11 on C10 equatorial; S2 on C5 axial; C6 on C5 equatorial; C9 on C10 equatorial; hydrogen bond N7-H···O4 2.17 Å, 0.00
2: H15-N1-S2-O3 22°; N1-S2-C5-C6 -65°; S2 on C5 axial; O14 on C5 equatorial; C11 on C10 equatorial; S2 on C5 axial; C6 on C5 equatorial; C9 on C10 equatorial; hydrogen bond N7-H···O3 2.20 Å, 2.67
3: H15-N1-S2-O3 -175°; N1-S2-C5-C6 -131°; hydrogen bond N1-H···O12 2.23 Å, 7.18
4: H15-N1-S2-O3 19°; N1-S2-C5-C6 -125°, 17.12

OC[C@H](CCCl)C1CCC1:

1: H11-O1-C2-C3 68°; O1-C2-C3-C4 54°; C2-C3-C4-C5 52°; C3-C4-C5-Cl6 59°; C2-C3-C7-C8 -64°, 0.00
2: H11-O1-C2-C3 73°; O1-C2-C3-C4 63°; C2-C3-C4-C5 174°; C3-C4-C5-Cl6 -61°; C2-C3-C7-C8 -56°, 3.54
3: H11-O1-C2-C3 -175°; O1-C2-C3-C4 -69°; C2-C3-C4-C5 70°; C3-C4-C5-Cl6 173°; C2-C3-C7-C8 -171°, 3.73
4: H11-O1-C2-C3 -175°; O1-C2-C3-C4 -53°; C2-C3-C4-C5 -56°; C3-C4-C5-Cl6 -176°; C2-C3-C7-C8 -67°, 5.75
5: H11-O1-C2-C3 -87°; O1-C2-C3-C4 78°; C2-C3-C4-C5 -61°; C3-C4-C5-Cl6 86°; C2-C3-C7-C8 -63°, 6.35